Distorted molecules, calculated positions (Å) and forces (eV/Å, ±0.009). Atoms in the order of the SMILES, hydrogens last

**CO/C(CCO)=N/CO**

Energy above the relaxed shape: 1.415 eV

atom x y z Fx Fy Fz
C1 2.638 0.839 -0.342 -0.601 -0.680 3.445
O2 1.286 1.304 -0.546 1.565 0.417 -0.176
C3 0.382 0.357 -0.593 -0.097 -3.368 1.228
C4 -1.019 0.909 -0.689 5.255 2.679 3.156
C5 -1.598 1.152 0.657 -4.389 1.685 -1.555
O6 -2.267 0.059 1.165 1.476 -2.645 1.203
N7 0.776 -0.885 -0.371 -1.916 1.071 -0.714
C8 -0.307 -1.905 -0.300 -0.319 1.526 -0.655
O9 -0.595 -2.169 1.066 2.344 -0.535 0.708
H10 2.986 0.159 -1.051 0.066 -1.048 -1.457
H11 3.242 1.694 -0.327 0.631 1.296 -0.084
H12 2.785 0.289 0.691 -0.684 1.146 -1.919
H13 -0.855 1.811 -1.193 0.108 1.809 -0.509
H14 -1.538 0.409 -1.310 -4.183 -3.987 -3.769
H15 -0.952 1.595 1.326 1.820 0.783 1.406
H16 -2.460 1.958 0.513 1.671 -1.412 0.228
H17 -1.572 -0.669 1.389 -1.742 1.529 -0.482
H18 -1.275 -1.611 -0.809 0.998 -0.135 0.856
H19 0.041 -2.781 -0.810 0.337 -0.591 -0.063
H20 0.327 -2.344 1.476 -2.342 0.458 -0.847

**[N-]=[N+]=CC1CCC1**

Energy above the relaxed shape: 1.135 eV

atom x y z Fx Fy Fz
N1 1.518 1.259 -2.491 -0.001 -0.011 0.026
N2 1.665 0.619 -1.556 0.017 0.005 -0.030
C3 1.765 -0.098 -0.481 0.044 -0.024 -0.055
C4 0.539 -0.339 0.337 0.709 -1.377 -1.545
C5 -0.738 -0.931 -0.311 -0.361 -1.689 -0.631
C6 -1.568 -0.061 0.656 -1.684 -1.159 -1.287
C7 -0.376 0.763 0.623 1.995 4.019 8.053
H8 2.748 -0.474 -0.261 -0.006 -0.018 0.005
H9 0.830 -0.948 1.193 -0.165 0.308 0.123
H10 -0.841 -0.576 -1.338 0.017 -0.002 0.027
H11 -0.866 -2.011 -0.291 -0.042 -0.129 -0.089
H12 -1.787 -0.597 1.578 0.286 0.247 0.086
H13 -2.483 0.387 0.278 -0.076 -0.143 -0.042
H14 -0.335 1.644 0.072 -0.118 1.019 -1.708
H15 -0.116 1.275 1.796 -0.617 -1.046 -2.931